## Conformers (computed, gas phase, atoms numbered as in the SMILES, hydrogens last, ±0.004 eV)

### C=C(S)CO/C=C\c1ccccc1

| conformer | shape | ΔE (eV) |
| --- | --- | --- |
| 1 | C1-C2-S3-H16 -152°; C1-C2-C4-O5 132°; C2-C4-O5-C6 -68°; C4-O5-C6-C7 154°; C6-C7-C8-C9 -166° | 0.000 |
| 2 | C1-C2-S3-H16 -153°; C1-C2-C4-O5 132°; C2-C4-O5-C6 -69°; C4-O5-C6-C7 158°; C6-C7-C8-C9 9° | 0.000 |
| 3 | C1-C2-S3-H16 -153°; C1-C2-C4-O5 132°; C2-C4-O5-C6 -67°; C4-O5-C6-C7 161°; C6-C7-C8-C9 8° | 0.001 |
| 4 | C1-C2-S3-H16 -153°; C1-C2-C4-O5 129°; C2-C4-O5-C6 173°; C4-O5-C6-C7 -176°; C6-C7-C8-C9 -7° | 0.044 |
| 5 | C1-C2-S3-H16 151°; C1-C2-C4-O5 -128°; C2-C4-O5-C6 -165°; C4-O5-C6-C7 -168°; C6-C7-C8-C9 1° | 0.048 |

### C=CC/C=C/C=C\c1ccc(OC)cc1

| conformer | shape | ΔE (eV) |
| --- | --- | --- |
| 1 | C1-C2-C3-C4 -118°; C2-C3-C4-C5 -114°; C4-C5-C6-C7 177°; C6-C7-C8-C9 -40°; C10-C11-O12-C13 1° | 0.000 |
| 2 | C1-C2-C3-C4 116°; C2-C3-C4-C5 114°; C4-C5-C6-C7 -176°; C6-C7-C8-C9 39°; C10-C11-O12-C13 180° | 0.001 |
| 3 | C1-C2-C3-C4 117°; C2-C3-C4-C5 -9°; C4-C5-C6-C7 175°; C6-C7-C8-C9 -38°; C10-C11-O12-C13 2° | 0.001 |
| 4 | C1-C2-C3-C4 117°; C2-C3-C4-C5 120°; C4-C5-C6-C7 176°; C6-C7-C8-C9 143°; C10-C11-O12-C13 1° | 0.002 |
| 5 | C1-C2-C3-C4 120°; C2-C3-C4-C5 -118°; C4-C5-C6-C7 175°; C6-C7-C8-C9 -40°; C10-C11-O12-C13 1° | 0.023 |

### C=CC/C=C\C=C/c1ccc(OC)cc1

| conformer | shape | ΔE (eV) |
| --- | --- | --- |
| 1 | C1-C2-C3-C4 10°; C2-C3-C4-C5 -92°; C4-C5-C6-C7 -173°; C6-C7-C8-C9 -143°; C10-C11-O12-C13 179° | 0.000 |
| 2 | C1-C2-C3-C4 -116°; C2-C3-C4-C5 -114°; C4-C5-C6-C7 -170°; C6-C7-C8-C9 -145°; C10-C11-O12-C13 0° | 0.006 |
| 3 | C1-C2-C3-C4 -115°; C2-C3-C4-C5 -118°; C4-C5-C6-C7 173°; C6-C7-C8-C9 -38°; C10-C11-O12-C13 -179° | 0.008 |
| 4 | C1-C2-C3-C4 119°; C2-C3-C4-C5 -95°; C4-C5-C6-C7 171°; C6-C7-C8-C9 -37°; C10-C11-O12-C13 1° | 0.030 |

### OCc1cnccc1C1CC1

| conformer | shape | ΔE (eV) |
| --- | --- | --- |
| 1 | H12-O1-C2-C3 56°; O1-C2-C3-C4 -110°; C7-C8-C9-C10 -14° | 0.000 |
| 2 | H12-O1-C2-C3 -55°; O1-C2-C3-C4 -110°; C7-C8-C9-C10 11° | 0.032 |
| 3 | H12-O1-C2-C3 178°; O1-C2-C3-C4 110°; C7-C8-C9-C10 23° | 0.052 |
| 4 | H12-O1-C2-C3 178°; O1-C2-C3-C4 0°; C7-C8-C9-C10 -99° | 0.074 |
| 5 | H12-O1-C2-C3 176°; O1-C2-C3-C4 -88°; C7-C8-C9-C10 114° | 0.094 |